Computed vibrations (isolated molecules, harmonic):

CN(C)/C=C/C=N\C1CCC1, C9H16N2

Vibrational wavenumbers, cm⁻¹: 35, 55, 76, 109, 153, 168, 203, 210, 226, 278, 324, 369, 405, 441, 554, 567, 597, 692, 771, 793, 823, 882, 912, 933, 934, 954, 980, 987, 1061, 1089, 1110, 1127, 1130, 1149, 1166, 1176, 1198, 1239, 1247, 1252, 1258, 1273, 1287, 1330, 1353, 1369, 1405, 1429, 1452, 1475, 1480, 1491, 1493, 1498, 1516, 1517, 1531, 1660, 1683, 2992, 2997, 3002, 3057, 3066, 3070, 3080, 3089, 3092, 3112, 3123, 3135, 3136, 3138, 3156, 3214
Zero-point energy: 150.6 kcal/mol
Entropy at 298.15 K (vibrations below 60 cm^-1 counted as 60): 456.8 J/(mol K)
Rotational constants (GHz): 2.733, 0.427, 0.387

CC(C)C/N=C/CCO, C7H15NO

Vibrational wavenumbers, cm⁻¹: 40, 67, 77, 155, 192, 218, 232, 258, 292, 338, 361, 424, 435, 491, 611, 649, 822, 853, 885, 932, 937, 940, 974, 990, 998, 1088, 1092, 1111, 1161, 1184, 1206, 1226, 1261, 1275, 1324, 1375, 1378, 1392, 1398, 1408, 1415, 1424, 1448, 1464, 1491, 1496, 1502, 1511, 1511, 1519, 1722, 2960, 3002, 3017, 3024, 3028, 3028, 3037, 3064, 3066, 3097, 3102, 3103, 3114, 3118, 3732
Zero-point energy: 135.9 kcal/mol
Entropy at 298.15 K (vibrations below 60 cm^-1 counted as 60): 426.8 J/(mol K)
Rotational constants (GHz): 3.277, 0.732, 0.688

O[C@@H](c1nnc[nH]1)[C@@H]1CNCS[C@@H]1C[C@H]1C[C@H]2CCCN[C@H]2C1, C16H27N5OS

Vibrational wavenumbers, cm⁻¹: 19, 30, 35, 45, 64, 77, 89, 116, 131, 140, 179, 188, 210, 218, 250, 267, 278, 308, 349, 374, 384, 395, 426, 435, 453, 475, 487, 498, 564, 573, 590, 603, 618, 642, 646, 680, 688, 692, 745, 786, 790, 800, 833, 851, 857, 864, 879, 882, 905, 905, 916, 929, 940, 950, 972, 998, 1020, 1029, 1033, 1040, 1060, 1062, 1066, 1078, 1088, 1095, 1097, 1119, 1135, 1144, 1155, 1161, 1174, 1186, 1199, 1213, 1220, 1233, 1244, 1252, 1256, 1276, 1278, 1292, 1302, 1308, 1322, 1330, 1335, 1342, 1344, 1347, 1350, 1361, 1366, 1374, 1376, 1384, 1390, 1395, 1398, 1403, 1414, 1438, 1463, 1472, 1481, 1486, 1490, 1493, 1495, 1502, 1504, 1511, 1516, 1527, 1576, 2997, 3010, 3015, 3016, 3021, 3022, 3023, 3025, 3028, 3029, 3034, 3038, 3041, 3055, 3070, 3076, 3077, 3082, 3088, 3098, 3100, 3130, 3279, 3510, 3527, 3573, 3664
Zero-point energy: 275.4 kcal/mol
Entropy at 298.15 K (vibrations below 60 cm^-1 counted as 60): 627.9 J/(mol K)
Rotational constants (GHz): 0.357, 0.141, 0.111

C=C(C)CC(=O)OC(=O)CCN, C8H13NO3

Vibrational wavenumbers, cm⁻¹: 16, 25, 33, 54, 90, 139, 163, 176, 188, 250, 291, 311, 368, 408, 421, 472, 474, 549, 601, 669, 696, 770, 782, 861, 872, 901, 927, 939, 958, 981, 998, 1050, 1075, 1075, 1097, 1125, 1153, 1198, 1244, 1258, 1319, 1325, 1354, 1396, 1421, 1434, 1452, 1454, 1478, 1490, 1503, 1508, 1664, 1707, 1812, 1842, 3018, 3033, 3066, 3076, 3094, 3094, 3124, 3134, 3144, 3148, 3239, 3511, 3595
Zero-point energy: 130.2 kcal/mol
Entropy at 298.15 K (vibrations below 60 cm^-1 counted as 60): 488.3 J/(mol K)
Rotational constants (GHz): 1.476, 0.502, 0.475

CC(C)[C@@H]1CC[C@@H](Sc2ccc3nccc(N(C)C)c3c2)OC1, C19H26N2OS

Vibrational wavenumbers, cm⁻¹: 14, 28, 36, 63, 77, 85, 96, 115, 131, 171, 188, 202, 207, 227, 235, 252, 263, 270, 278, 308, 312, 330, 340, 353, 369, 398, 418, 450, 453, 470, 491, 497, 518, 519, 529, 570, 590, 610, 658, 691, 718, 794, 797, 829, 835, 851, 858, 865, 880, 894, 908, 912, 930, 960, 972, 973, 977, 986, 987, 1035, 1049, 1066, 1072, 1080, 1091, 1110, 1120, 1122, 1129, 1152, 1162, 1179, 1184, 1214, 1216, 1220, 1224, 1257, 1260, 1266, 1291, 1311, 1321, 1323, 1332, 1358, 1359, 1366, 1375, 1391, 1397, 1405, 1406, 1409, 1423, 1426, 1446, 1456, 1468, 1485, 1489, 1492, 1493, 1496, 1502, 1506, 1508, 1512, 1516, 1518, 1529, 1536, 1612, 1624, 1653, 2969, 2974, 2979, 2980, 3010, 3016, 3026, 3030, 3036, 3042, 3075, 3079, 3084, 3098, 3101, 3106, 3109, 3110, 3117, 3136, 3157, 3161, 3180, 3208, 3216, 3245
Zero-point energy: 264.4 kcal/mol
Entropy at 298.15 K (vibrations below 60 cm^-1 counted as 60): 645.1 J/(mol K)
Rotational constants (GHz): 0.381, 0.143, 0.110